Bonds broken and formed, computed (isolated molecules, 298.15 K, bond dissociation enthalpies in kJ/mol, from a machine-learned potential, ±3 kJ/mol):

OCc1cccc2cc(-c3ccccc3)[nH]c12 + OO -> Oc1cccc2cc(-c3ccccc3)[nH]c12 + OCO
Broken: C-C in OCc1cccc2cc(-c3ccccc3)[nH]c12 430.4, O-O in OO 209.5
Formed: C-O in Oc1cccc2cc(-c3ccccc3)[nH]c12 468.9, C-O in OCO 412.8
ΔH = 639.9 - 881.7 = -241.8 kJ/mol

N#Cc1cc2ccc(C(=O)O)cc2o1 + N -> N#CN + O=C(O)c1ccc2ccoc2c1
Broken: C-C in N#Cc1cc2ccc(C(=O)O)cc2o1 571.9, N-H in N 448.6
Formed: C-N in N#CN 489.3, C-H in O=C(O)c1ccc2ccoc2c1 500.3
ΔH = 1020.5 - 989.6 = 30.9 kJ/mol

CC(=O)CC1CCC1=O + O -> O=C1CCC1O + CC(C)=O
Broken: C-C in CC(=O)CC1CCC1=O 330.0, O-H in O 496.4
Formed: C-O in O=C1CCC1O 368.2, C-H in CC(C)=O 403.2
ΔH = 826.4 - 771.4 = 55.0 kJ/mol